Calculated electron affinities of radicals (gas phase, 298.15 K, ±2 kJ/mol)

radical: anion, electron affinity (kJ/mol)
[O]CCc1cc(=O)cco1: O=c1ccoc(CC[O-])c1, 234.2